# Isomers, computed (isolated molecules, 298.15 K)

## C8H8O (±0.4 kcal/mol)

{"isomer": "CC#Cc1ccc(C)o1", "relative_enthalpy_kcal_per_mol": 0.0}
{"isomer": "C=C=CCc1ccco1", "relative_enthalpy_kcal_per_mol": 8.4}
{"isomer": "C=C/C=C/C(=O)C#CC", "relative_enthalpy_kcal_per_mol": 16.8}
{"isomer": "C#C[C@H](O)/C=C/C#CC", "relative_enthalpy_kcal_per_mol": 48.8}
{"isomer": "C#C[C@H]1C=C([C@H]2CO2)C1", "relative_enthalpy_kcal_per_mol": 57.9}
{"isomer": "CC#C[C@H]1C=C1[C@H]1CO1", "relative_enthalpy_kcal_per_mol": 77.3}

## C7H9F3O3 (±0.2 kcal/mol)

{"isomer": "COC/C=C/C(=O)COC(F)(F)F", "relative_enthalpy_kcal_per_mol": 0.0}
{"isomer": "COC/C=C\\C(=O)COC(F)(F)F", "relative_enthalpy_kcal_per_mol": 0.8}

## C13H13NO2 (±0.3 kcal/mol)

{"isomer": "N#CC[C@H]1CC[C@H](Oc2ccccc2)C1=O", "relative_enthalpy_kcal_per_mol": 0.0}
{"isomer": "N#CC[C@H]1CC[C@@H](Oc2ccccc2)C1=O", "relative_enthalpy_kcal_per_mol": 0.1}

## C9H16O (±0.2 kcal/mol)

{"isomer": "CC/C=C/C(=O)CC(C)C", "relative_enthalpy_kcal_per_mol": 0.0}
{"isomer": "CC/C=C\\C(=O)CC(C)C", "relative_enthalpy_kcal_per_mol": 1.9}

## C13H16OS (±0.2 kcal/mol)

{"isomer": "C=C[C@H](S/C=C/CCO)c1ccccc1", "relative_enthalpy_kcal_per_mol": 0.0}
{"isomer": "C=C[C@H](S/C=C\\CCO)c1ccccc1", "relative_enthalpy_kcal_per_mol": 1.4}

## C14H16O2 (±0.3 kcal/mol)

{"isomer": "C=C(C)[C@H]1C(=O)OC[C@@H]1c1ccc(C)cc1", "relative_enthalpy_kcal_per_mol": 0.0}
{"isomer": "C=C(C)[C@H]1C(=O)OC[C@H]1c1ccc(C)cc1", "relative_enthalpy_kcal_per_mol": 1.3}

## C3H5F2NO (±0.17 kcal/mol)

{"isomer": "C/[N+]([O-])=C/C(F)F", "relative_enthalpy_kcal_per_mol": 0.0}
{"isomer": "C/[N+]([O-])=C\\C(F)F", "relative_enthalpy_kcal_per_mol": 4.0}

## C8H15OP (±0.2 kcal/mol)

{"isomer": "C=CCCO/C=C/P(C)C", "relative_enthalpy_kcal_per_mol": 0.0}
{"isomer": "C=CCCO/C=C\\P(C)C", "relative_enthalpy_kcal_per_mol": 3.1}